**Enthalpies of homolysis, calculated (gas phase, 298.15 K, from a machine-learned potential, ±0.6 kcal/mol)**

**CC(C)(C)c1cccc(C(=O)OCO)c1**

bond	radicals formed	enthalpy of homolysis (kcal/mol)
C-H	CC(C)(C)c1cc[c]c(C(=O)OCO)c1 + hydrogen atom, [H]	114.2
C-H	CC(C)(C)c1c[c]cc(C(=O)OCO)c1 + hydrogen atom, [H]	112.7
C-H	CC(C)(C)c1[c]c(C(=O)OCO)ccc1 + hydrogen atom, [H]	112.5
C-H	CC(C)(C)c1[c]ccc(C(=O)OCO)c1 + hydrogen atom, [H]	111.5
C-C	CC(C)(C)c1c[c]ccc1 + O=[C]OCO	108.9
O-H	CC(C)(C)c1cccc(C(=O)OC[O])c1 + hydrogen atom, [H]	107.6
C-H	[CH2]C(C)(C)c1cccc(C(=O)OCO)c1 + hydrogen atom, [H]	102.3
C-O	[CH2]OC(=O)c1cccc(C(C)(C)C)c1 + hydroxyl radical, [OH]	100.5
C-O	CC(C)(C)c1cccc([C]=O)c1 + [O]CO	99.5
C-C	tert-butyl radical, C[C](C)C + O=C(OCO)c1c[c]ccc1	99.1
C-H	CC(C)(C)c1cccc(C(=O)O[CH]O)c1 + hydrogen atom, [H]	97.8
C-O	CC(C)(C)c1cccc(C([O])=O)c1 + [CH2]O	92.8
C-C	methyl radical, [CH3] + C[C](C)c1cccc(C(=O)OCO)c1	76.2

**CC(C)(C)c1cccc(C(=O)OCS)c1**

bond	radicals formed	enthalpy of homolysis (kcal/mol)
C-H	CC(C)(C)c1cc[c]c(C(=O)OCS)c1 + hydrogen atom, [H]	114.1
C-H	CC(C)(C)c1c[c]cc(C(=O)OCS)c1 + hydrogen atom, [H]	112.7
C-H	CC(C)(C)c1[c]c(C(=O)OCS)ccc1 + hydrogen atom, [H]	112.4
C-H	CC(C)(C)c1[c]ccc(C(=O)OCS)c1 + hydrogen atom, [H]	111.5
C-C	CC(C)(C)c1c[c]ccc1 + O=[C]OCS	108.7
C-H	[CH2]C(C)(C)c1cccc(C(=O)OCS)c1 + hydrogen atom, [H]	102.4
C-O	CC(C)(C)c1cccc([C]=O)c1 + [O]CS	99.8
C-C	tert-butyl radical, C[C](C)C + O=C(OCS)c1c[c]ccc1	99.1
C-H	CC(C)(C)c1cccc(C(=O)O[CH]S)c1 + hydrogen atom, [H]	96.6
S-H	CC(C)(C)c1cccc(C(=O)OC[S])c1 + hydrogen atom, [H]	87.8
C-O	CC(C)(C)c1cccc(C([O])=O)c1 + [CH2]S	82.9
C-C	methyl radical, [CH3] + C[C](C)c1cccc(C(=O)OCS)c1	76.2
C-S	[CH2]OC(=O)c1cccc(C(C)(C)C)c1 + sulfanyl radical, [SH]	74.3

**CC(C)(C)c1cccc(C(=O)OC[N+](=O)[O-])c1**

bond	radicals formed	enthalpy of homolysis (kcal/mol)
C-H	CC(C)(C)c1cc[c]c(C(=O)OC[N+](=O)[O-])c1 + hydrogen atom, [H]	114.1
C-H	CC(C)(C)c1c[c]cc(C(=O)OC[N+](=O)[O-])c1 + hydrogen atom, [H]	112.9
C-H	CC(C)(C)c1[c]c(C(=O)OC[N+](=O)[O-])ccc1 + hydrogen atom, [H]	112.4
C-H	CC(C)(C)c1[c]ccc(C(=O)OC[N+](=O)[O-])c1 + hydrogen atom, [H]	111.6
C-C	CC(C)(C)c1c[c]ccc1 + O=[C]OC[N+](=O)[O-]	111.6
C-H	[CH2]C(C)(C)c1cccc(C(=O)OC[N+](=O)[O-])c1 + hydrogen atom, [H]	102.5
C-C	tert-butyl radical, C[C](C)C + O=C(OC[N+](=O)[O-])c1c[c]ccc1	99.4
C-O	CC(C)(C)c1cccc([C]=O)c1 + [O]C[N+](=O)[O-]	99.4
C-H	CC(C)(C)c1cccc(C(=O)O[CH][N+](=O)[O-])c1 + hydrogen atom, [H]	96.7
C-O	CC(C)(C)c1cccc(C([O])=O)c1 + [CH2][N+](=O)[O-]	87.2
C-C	methyl radical, [CH3] + C[C](C)c1cccc(C(=O)OC[N+](=O)[O-])c1	76.2
C-N	[CH2]OC(=O)c1cccc(C(C)(C)C)c1 + O=[N+][O-]	58.5